A distorted molecule, computed positions (Å) and forces (eV/Å, ±0.009). Atoms in the order of the SMILES, hydrogens last

CC(=O)Cc1cccc(/C=C/c2ccco2)c1:

Energy above the relaxed shape: 5.343 eV

atom	x (Å)	y (Å)	z (Å)	Fx (eV/Å)	Fy (eV/Å)	Fz (eV/Å)
C1	-3.787	-1.957	-1.160	5.144	5.411	-2.541
C2	-3.501	-0.820	-0.003	-0.217	-8.774	-2.047
O3	-3.763	0.271	-0.207	-0.803	6.063	-0.116
C4	-2.918	-1.493	1.204	1.365	-1.806	-1.951
C5	-1.351	-1.690	0.912	-5.811	-0.123	1.877
C6	-1.004	-2.964	1.093	3.890	-1.939	-2.175
C7	0.419	-3.109	0.726	0.597	0.375	1.302
C8	1.353	-2.095	0.538	-2.668	0.728	0.103
C9	0.659	-0.702	0.546	17.078	-3.034	-2.280
C10	1.751	0.330	0.230	-6.805	1.802	0.993
C11	1.334	1.605	0.008	1.001	-1.337	-1.500
C12	2.225	2.554	-0.568	2.576	1.254	2.385
C13	2.065	3.900	-0.737	-1.595	0.863	-1.621
C14	3.304	4.529	-0.966	3.076	-3.617	1.323
C15	4.285	3.530	-0.672	-9.917	-0.009	-0.279
O16	3.623	2.304	-0.382	-0.384	1.925	-1.134
C17	-0.538	-0.596	0.656	-11.121	2.963	1.504
H18	-4.533	-2.572	-0.902	-2.557	-2.409	0.640
H19	-3.887	-1.334	-2.156	-0.749	-1.296	1.928
H20	-2.764	-2.396	-1.387	-1.379	-0.331	0.779
H21	-3.397	-2.516	1.465	0.771	1.890	-0.716
H22	-3.126	-0.799	1.904	-0.125	1.958	3.199
H23	-1.615	-3.913	1.167	0.547	1.734	0.239
H24	0.902	-4.024	0.846	0.199	-1.947	-0.116
H25	2.469	-2.394	0.374	-2.281	1.219	0.298
H26	2.719	0.135	0.094	3.516	-1.373	-0.199
H27	0.309	1.882	-0.095	-0.627	0.026	0.435
H28	1.087	4.392	-0.871	0.658	-0.450	0.194
H29	3.666	5.442	-1.323	-0.363	1.485	-0.225
H30	5.236	3.511	-0.681	6.525	-0.230	-0.073
H31	-1.040	0.409	0.689	0.460	-1.018	-0.225